Computed positions (Å), relaxed molecules. Atoms in the order of the SMILES, hydrogens last

Cc1ccc(CC[C@H](Cl)C2CCC2)cc1:

Bonds of each atom but hydrogen, with their lengths:
C1: C2 1.50, H16 1.09, H17 1.09, H18 1.09
C2: C1 1.50, C3 1.39, C15 1.40
C3: C2 1.39, C4 1.39, H19 1.08
C4: C3 1.39, C5 1.40, H20 1.08
C5: C4 1.40, C6 1.51, C14 1.39
C6: C5 1.51, C7 1.53, H21 1.09, H22 1.09
C7: C6 1.53, C8 1.52, H23 1.10, H24 1.09
C8: C7 1.52, Cl9 1.80, C10 1.52, H25 1.09
Cl9: C8 1.80
C10: C8 1.52, C11 1.54, C13 1.54, H26 1.08
C11: C10 1.54, C12 1.55, H27 1.08, H28 1.09
C12: C11 1.55, C13 1.54, H29 1.09, H30 1.09
C13: C10 1.54, C12 1.54, H31 1.09, H32 1.09
C14: C5 1.39, C15 1.39, H33 1.08
C15: C2 1.40, C14 1.39, H34 1.08

Angles: C1–C2–C3 121°, C1–C2–C15 121°, C3–C2–C15 118°, C2–C3–C4 121°, C3–C4–C5 121°, C4–C5–C6 121°, C4–C5–C14 118°, C6–C5–C14 121°, C5–C6–C7 113°, C6–C7–C8 114°, C7–C8–Cl9 110°, C7–C8–C10 113°, Cl9–C8–C10 109°, C8–C10–C11 118°, C8–C10–C13 117°, C11–C10–C13 88°, C10–C11–C12 88°, C11–C12–C13 88°, C10–C13–C12 88°, C5–C14–C15 121°, C2–C15–C14 121°

C8 [C@H]: H25, Cl9, C10 anticlockwise seen from C7

atom	x (Å)	y (Å)	z (Å)
C1	1.48	-2.40	3.84
C2	1.33	-1.22	2.93
C3	0.28	-0.32	3.09
C4	0.15	0.79	2.27
C5	1.08	1.04	1.25
C6	0.90	2.21	0.32
C7	-0.19	1.97	-0.72
C8	0.04	0.75	-1.59
Cl9	1.54	0.96	-2.57
C10	-1.12	0.48	-2.53
C11	-1.11	-0.82	-3.35
C12	-2.63	-0.95	-3.07
C13	-2.44	0.01	-1.88
C14	2.13	0.14	1.09
C15	2.26	-0.97	1.92
H16	2.08	-3.18	3.38
H17	0.51	-2.83	4.09
H18	1.96	-2.12	4.78
H19	-0.45	-0.49	3.87
H20	-0.68	1.47	2.41
H21	0.64	3.10	0.90
H22	1.84	2.42	-0.19
H23	-1.15	1.82	-0.21
H24	-0.30	2.85	-1.36
H25	0.23	-0.13	-0.98
H26	-1.28	1.34	-3.17
H27	-0.78	-0.77	-4.38
H28	-0.55	-1.60	-2.84
H29	-3.03	-1.94	-2.87
H30	-3.21	-0.49	-3.87
H31	-2.25	-0.54	-0.96
H32	-3.21	0.76	-1.70
H33	2.85	0.31	0.30
H34	3.08	-1.65	1.77

CN(C)CC(=O)/C=C(/O)C(=O)O:

Bonds of each atom but hydrogen, with their lengths:
C1: N2 1.45, H13 1.09, H14 1.09, H15 1.10
N2: C1 1.45, C3 1.46, C4 1.44
C3: N2 1.46, H16 1.10, H17 1.08, H18 1.09
C4: N2 1.44, C5 1.52, H19 1.09, H20 1.10
C5: C4 1.52, O6 1.23, C7 1.46
O6: C5 1.23
C7: C5 1.46, C8 1.35, H21 1.08
C8: C7 1.35, O9 1.33, C10 1.52
O9: C8 1.33, H22 0.98
C10: C8 1.52, O11 1.21, O12 1.30
O11: C10 1.21
O12: C10 1.30, H23 1.00

Angles: C1–N2–C3 110°, C1–N2–C4 110°, C3–N2–C4 111°, N2–C4–C5 114°, C4–C5–O6 118°, C4–C5–C7 116°, O6–C5–C7 126°, C5–C7–C8 128°, C7–C8–O9 118°, C7–C8–C10 132°, O9–C8–C10 110°, C8–C10–O11 116°, C8–C10–O12 120°, O11–C10–O12 124°

C7=C8 E: C5 and O9 on opposite sides

atom	x (Å)	y (Å)	z (Å)
C1	-2.42	-0.41	-2.02
N2	-1.20	-0.44	-1.23
C3	-0.59	-1.76	-1.31
C4	-1.48	-0.09	0.14
C5	-0.24	0.19	0.97
O6	-0.27	-0.09	2.17
C7	0.87	0.82	0.27
C8	2.07	1.19	0.77
O9	2.95	1.76	-0.05
C10	2.66	1.08	2.17
O11	3.79	1.49	2.30
O12	1.96	0.57	3.14
H13	-2.18	-0.65	-3.06
H14	-2.85	0.59	-1.99
H15	-3.17	-1.13	-1.67
H16	-1.24	-2.55	-0.91
H17	-0.35	-1.99	-2.34
H18	0.34	-1.77	-0.74
H19	-2.07	0.83	0.16
H20	-2.05	-0.86	0.68
H21	0.71	1.00	-0.78
H22	3.73	1.93	0.51
H23	1.05	0.29	2.83